Reaction energies, calculated (gas phase, 298.15 K, ±0.9 kcal/mol):

| reaction | type | heat of reaction (kcal/mol) |
| --- | --- | --- |
| COC(=O)c1cccc(S(=O)(=O)NCC=O)c1 + NO -> COC(=O)c1cccc(S(=O)(=O)NCC=NO)c1 + O | oxime formation | -14.2 |
| COC(=O)c1cccc(S(=O)(=O)NCC=O)c1 + ClCl -> COC(=O)c1cc(S(=O)(=O)NCC=O)ccc1Cl + Cl | chlorination of the aromatic ring | -24.1 |
| COC(=O)c1cccc(S(=O)(=O)NCC=O)c1 + CN -> CN=CCNS(=O)(=O)c1cccc(C(=O)OC)c1 + O | imine formation with methylamine | -5.7 |
| COC(=O)c1cccc(S(=O)(=O)NCC=O)c1 + O -> CO + O=CCNS(=O)(=O)c1cccc(C(=O)O)c1 | hydrolysis of the C(=O)-O bond | 6.0 |
| COC(=O)c1cccc(S(=O)(=O)NCC=O)c1 + ClCl -> O=CCNS(=O)(=O)c1cccc(C(=O)OCCl)c1 + Cl | chlorination of a saturated carbon | -26.9 |
| COC(=O)c1cccc(S(=O)(=O)NCC=O)c1 + C#N -> COC(=O)c1cccc(S(=O)(=O)NCC(O)C#N)c1 | addition of hydrogen cyanide to the carbonyl group | -14.1 |
| COC(=O)c1cccc(S(=O)(=O)NCC=O)c1 + C -> COC=O + Cc1cccc(S(=O)(=O)NCC=O)c1 | exchange of groups with methane | 8.9 |
| COC(=O)c1cccc(S(=O)(=O)NCC=O)c1 + C -> C=O + CCNS(=O)(=O)c1cccc(C(=O)OC)c1 | exchange of groups with methane | 9.5 |
| CC(=O)NC1CN1c1ccc(F)cc1 + O[N+](=O)[O-] -> CC(=O)NC1CN1c1ccc(F)cc1[N+](=O)[O-] + O | nitration of the aromatic ring with nitric acid | -26.9 |
| CC(=O)NC1CN1c1ccc(F)cc1 + C -> CC + O=CNC1CN1c1ccc(F)cc1 | exchange of groups with methane | 9.0 |
| CC(=O)NC1CN1c1ccc(F)cc1 + ClCl -> CC(=O)NC1CN1c1ccc(F)c(Cl)c1 + Cl | chlorination of the aromatic ring | -26.7 |
| CC(=O)NC1CN1c1ccc(F)cc1 + ClCl -> CC(=O)NC1(Cl)CN1c1ccc(F)cc1 + Cl | chlorination of a saturated carbon | -27.9 |
| CC(=O)NC1CN1c1ccc(F)cc1 + ClCl -> CC(=O)NC1CN1c1ccc(F)cc1Cl + Cl | chlorination of the aromatic ring | -28.7 |
| CC(=O)NC1CN1c1ccc(F)cc1 + ClCl -> CC(=O)NC1C(Cl)N1c1ccc(F)cc1 + Cl | chlorination of a saturated carbon | -31.4 |
| CC(=O)NC1CN1c1ccc(F)cc1 + O -> CC(=O)O + NC1CN1c1ccc(F)cc1 | hydrolysis of the C(=O)-N bond | 2.9 |